Isomers of C11H16N4O3S, computed (gas phase, 298.15 K, from a machine-learned potential, ±0.3 kcal/mol)

| isomer | enthalpy above the lowest of these (kcal/mol) |
| --- | --- |
| CS(=O)(=O)[C@@H]1CCCC[C@@H]1C(=O)Nc1ncncn1 | 2.1 |
| CS(=O)(=O)[C@@H]1CCCC[C@H]1C(=O)Nc1ncncn1 | 0.0 |